# Calculated conformers (isolated molecules, atoms numbered as in the SMILES, hydrogens last, machine-learned potential, ±0.1 kcal/mol)

## O=C(O)[C@H]1C=CCC[C@H]1CCl

{"conformer": "1", "shape": "O1-C2-O3-H12 1°; O1-C2-C4-C5 -104°; C8-C9-C10-Cl11 179°", "energy_above_the_lowest_kcal_per_mol": 0.00}
{"conformer": "2", "shape": "O1-C2-O3-H12 2°; O1-C2-C4-C5 -108°; C8-C9-C10-Cl11 -70°", "energy_above_the_lowest_kcal_per_mol": 0.94}
{"conformer": "3", "shape": "O1-C2-O3-H12 0°; O1-C2-C4-C5 -7°; C8-C9-C10-Cl11 -61°", "energy_above_the_lowest_kcal_per_mol": 1.06}
{"conformer": "4", "shape": "O1-C2-O3-H12 0°; O1-C2-C4-C5 -49°; C8-C9-C10-Cl11 -68°", "energy_above_the_lowest_kcal_per_mol": 1.85}
{"conformer": "5", "shape": "O1-C2-O3-H12 0°; O1-C2-C4-C5 133°; C8-C9-C10-Cl11 -68°", "energy_above_the_lowest_kcal_per_mol": 2.24}

## C=C(C)CSC(=O)Cc1ccco1

{"conformer": "1", "shape": "C1-C2-C4-S5 -109°; C2-C4-S5-C6 87°; C4-S5-C6-O7 4°; S5-C6-C8-C9 -25°; C6-C8-C9-C10 103°", "energy_above_the_lowest_kcal_per_mol": 0.00}
{"conformer": "2", "shape": "C1-C2-C4-S5 -116°; C2-C4-S5-C6 -97°; C4-S5-C6-O7 -5°; S5-C6-C8-C9 -95°; C6-C8-C9-C10 -91°", "energy_above_the_lowest_kcal_per_mol": 0.38}
{"conformer": "3", "shape": "C1-C2-C4-S5 -115°; C2-C4-S5-C6 -99°; C4-S5-C6-O7 -2°; S5-C6-C8-C9 -125°; C6-C8-C9-C10 -111°", "energy_above_the_lowest_kcal_per_mol": 0.45}
{"conformer": "4", "shape": "C1-C2-C4-S5 116°; C2-C4-S5-C6 99°; C4-S5-C6-O7 2°; S5-C6-C8-C9 -138°; C6-C8-C9-C10 -108°", "energy_above_the_lowest_kcal_per_mol": 0.75}
{"conformer": "5", "shape": "C1-C2-C4-S5 -109°; C2-C4-S5-C6 85°; C4-S5-C6-O7 6°; S5-C6-C8-C9 -138°; C6-C8-C9-C10 -23°", "energy_above_the_lowest_kcal_per_mol": 1.14}

## Cc1c(NC(=O)c2nnn[nH]2)ccnc1/C(C#N)=N/O

{"conformer": "1", "shape": "C2-C3-N4-C5 -178°; C3-N4-C5-O6 1°; N4-C5-C7-N8 0°; N14-C15-C16-C17 -35°; C16-N19-O20-H28 178°", "energy_above_the_lowest_kcal_per_mol": 0.00}
{"conformer": "2", "shape": "C2-C3-N4-C5 176°; C3-N4-C5-O6 0°; N4-C5-C7-N8 1°; N14-C15-C16-C17 -123°; C16-N19-O20-H28 179°", "energy_above_the_lowest_kcal_per_mol": 1.49}
{"conformer": "3", "shape": "C2-C3-N4-C5 57°; C3-N4-C5-O6 -7°; N4-C5-C7-N8 -3°; N14-C15-C16-C17 -30°; C16-N19-O20-H28 179°", "energy_above_the_lowest_kcal_per_mol": 2.07}

## Cc1c(NC(=O)c2nnn[nH]2)ccnc1/C(C#N)=N\O

{"conformer": "1", "shape": "C2-C3-N4-C5 180°; C3-N4-C5-O6 0°; N4-C5-C7-N8 0°; N14-C15-C16-C17 58°; C16-N19-O20-H28 177°", "energy_above_the_lowest_kcal_per_mol": 0.00}
{"conformer": "2", "shape": "C2-C3-N4-C5 178°; C3-N4-C5-O6 0°; N4-C5-C7-N8 1°; N14-C15-C16-C17 -149°; C16-N19-O20-H28 -14°; hydrogen bond O20-H···N14 1.71 Å", "energy_above_the_lowest_kcal_per_mol": 0.07}

## NS(=O)(=O)c1ccccc1Br

{"conformer": "1", "shape": "H12-N1-S2-O3 -178°; N1-S2-C5-C6 -120°", "energy_above_the_lowest_kcal_per_mol": 0.00}
{"conformer": "2", "shape": "H12-N1-S2-O3 8°; N1-S2-C5-C6 -120°", "energy_above_the_lowest_kcal_per_mol": 0.59}
{"conformer": "3", "shape": "H12-N1-S2-O3 3°; N1-S2-C5-C6 1°", "energy_above_the_lowest_kcal_per_mol": 3.01}

## C=CN(C)C[S@](C)=O

{"conformer": "1", "shape": "C1-C2-N3-C4 1°; C2-N3-C5-S6 -96°; N3-C5-S6-C7 54°", "energy_above_the_lowest_kcal_per_mol": 0.00}
{"conformer": "2", "shape": "C1-C2-N3-C4 -6°; C2-N3-C5-S6 79°; N3-C5-S6-C7 -179°", "energy_above_the_lowest_kcal_per_mol": 0.26}
{"conformer": "3", "shape": "C1-C2-N3-C4 -2°; C2-N3-C5-S6 90°; N3-C5-S6-C7 -69°", "energy_above_the_lowest_kcal_per_mol": 0.27}
{"conformer": "4", "shape": "C1-C2-N3-C4 156°; C2-N3-C5-S6 78°; N3-C5-S6-C7 -178°", "energy_above_the_lowest_kcal_per_mol": 0.87}
{"conformer": "5", "shape": "C1-C2-N3-C4 9°; C2-N3-C5-S6 -74°; N3-C5-S6-C7 -176°", "energy_above_the_lowest_kcal_per_mol": 0.96}